Acidities, calculated (gas phase, 298.15 K, from a machine-learned potential, ±0.6 kcal/mol):

CC(C)(C)C1CCN(N)CC1:

ion formed: atom | deprotonation enthalpy (kcal/mol)
CC(C)(C)C1CCN([NH-])CC1: N | 391.2

CC(=O)N1CCC2(CCO)OCCCC12:

CC(=O)N1CCC2(CC[O-])OCCCC12: O | 364.8
[CH2-]C(=O)N1CCC2(CCO)OCCCC12: C | 369.1

C=CC=COCC(=C)CN:

C=CC=COCC(=C)C[NH-]: N | 387.4

NC(S)C(=O)OCC=O:

NC([S-])C(=O)OCC=O: S | 335.0
NC(S)C(=O)O[CH-]C=O: C | 351.9
N[C-](S)C(=O)OCC=O: C | 355.7

CNC12CCCC(C(=O)Nc3ncc[nH]3)C1COCC2:

CNC12CCCC(C(=O)[N-]c3ncc[nH]3)C1COCC2: N | 335.8
CNC12CCCC(C(=O)Nc3ncc[n-]3)C1COCC2: N | 351.0
CNC12CCC[C-](C(=O)Nc3ncc[nH]3)C1COCC2: C | 354.7

NC(=O)c1ccc2c(C=O)c[nH]c2c1:

NC(=O)c1ccc2c(C=O)c[n-]c2c1: N | 328.7
[NH-]C(=O)c1ccc2c(C=O)c[nH]c2c1: N | 351.4

CC(=O)c1cccc2cc(C(F)(F)F)[nH]c12:

CC(=O)c1cccc2cc(C(F)(F)F)[n-]c12: N | 334.2
[CH2-]C(=O)c1cccc2cc(C(F)(F)F)[nH]c12: C | 351.1

CS(=O)(=O)C1C=COC1:

CS(=O)(=O)[C-]1C=COC1: C | 360.6
[CH2-]S(=O)(=O)C1C=COC1: C | 362.8